Acidities, computed (isolated molecules, 298.15 K, ±2 kJ/mol):

**CC(=O)c1ccc(Cl)nn1**

ion formed               atom  deprotonation enthalpy (kJ/mol)
[CH2-]C(=O)c1ccc(Cl)nn1  C     1476.5

**CC(=O)c1ccc(N)nn1**

ion formed              atom  deprotonation enthalpy (kJ/mol)
CC(=O)c1ccc([NH-])nn1   N     1438.1
[CH2-]C(=O)c1ccc(N)nn1  C     1514.1

**CC(=O)c1ccc(S(C)(=O)=O)nn1**

ion formed                       atom  deprotonation enthalpy (kJ/mol)
[CH2-]C(=O)c1ccc(S(C)(=O)=O)nn1  C     1454.2
[CH2-]S(=O)(=O)c1ccc(C(C)=O)nn1  C     1478.7

**CC(=O)c1ccc(S)nn1**

ion formed              atom  deprotonation enthalpy (kJ/mol)
CC(=O)c1ccc([S-])nn1    S     1363.4
[CH2-]C(=O)c1ccc(S)nn1  C     1489.2

**CC(C)(C)c1ccc(CN)nn1**

ion formed                atom  deprotonation enthalpy (kJ/mol)
CC(C)(C)c1ccc(C[NH-])nn1  N     1605.0

**CC(C)(C)c1ccc(CO)nn1**

ion formed               atom  deprotonation enthalpy (kJ/mol)
CC(C)(C)c1ccc(C[O-])nn1  O     1527.7